**Enthalpies of homolysis (computed, gas phase, 298.15 K, ±0.5 kcal/mol)**

C=Cc1ccccn1:

{"bond": "C-H", "radicals_formed": "C=Cc1cc[c]cn1 + [H]", "enthalpy_of_homolysis_kcal_per_mol": 113.6}
{"bond": "C-H", "radicals_formed": "C=Cc1[c]cccn1 + [H]", "enthalpy_of_homolysis_kcal_per_mol": 112.7}
{"bond": "C-H", "radicals_formed": "[CH]=Cc1ccccn1 + [H]", "enthalpy_of_homolysis_kcal_per_mol": 112.4}
{"bond": "C-C", "radicals_formed": "[CH]=C + [c]1ccccn1", "enthalpy_of_homolysis_kcal_per_mol": 112.4}
{"bond": "C-H", "radicals_formed": "C=Cc1c[c]ccn1 + [H]", "enthalpy_of_homolysis_kcal_per_mol": 112.0}
{"bond": "C-H", "radicals_formed": "C=Cc1ccc[c]n1 + [H]", "enthalpy_of_homolysis_kcal_per_mol": 106.7}
{"bond": "C-H", "radicals_formed": "C=[C]c1ccccn1 + [H]", "enthalpy_of_homolysis_kcal_per_mol": 106.2}

O=C=CC1CCC1:

{"bond": "C-H", "radicals_formed": "O=C=[C]C1CCC1 + [H]", "enthalpy_of_homolysis_kcal_per_mol": 100.9}
{"bond": "C-H", "radicals_formed": "O=C=CC1[CH]CC1 + [H]", "enthalpy_of_homolysis_kcal_per_mol": 100.8}
{"bond": "C-H", "radicals_formed": "O=C=CC1C[CH]C1 + [H]", "enthalpy_of_homolysis_kcal_per_mol": 100.6}
{"bond": "C-C", "radicals_formed": "[CH]=C=O + [CH]1CCC1", "enthalpy_of_homolysis_kcal_per_mol": 93.8}
{"bond": "C-H", "radicals_formed": "O=C=C[C]1CCC1 + [H]", "enthalpy_of_homolysis_kcal_per_mol": 89.8}

CN(C)C=CC1CC1:

{"bond": "C-C", "radicals_formed": "[CH]=CN(C)C + [CH]1CC1", "enthalpy_of_homolysis_kcal_per_mol": 110.2}
{"bond": "C-H", "radicals_formed": "CN(C)C=CC1[CH]C1 + [H]", "enthalpy_of_homolysis_kcal_per_mol": 108.5}
{"bond": "C-H", "radicals_formed": "CN(C)C=[C]C1CC1 + [H]", "enthalpy_of_homolysis_kcal_per_mol": 107.7}
{"bond": "C-H", "radicals_formed": "CN(C)[C]=CC1CC1 + [H]", "enthalpy_of_homolysis_kcal_per_mol": 106.6}
{"bond": "C-N", "radicals_formed": "C[N]C + [CH]=CC1CC1", "enthalpy_of_homolysis_kcal_per_mol": 94.3}
{"bond": "C-H", "radicals_formed": "CN(C)C=C[C]1CC1 + [H]", "enthalpy_of_homolysis_kcal_per_mol": 93.4}
{"bond": "C-H", "radicals_formed": "[CH2]N(C)C=CC1CC1 + [H]", "enthalpy_of_homolysis_kcal_per_mol": 90.8}
{"bond": "C-N", "radicals_formed": "[CH3] + C[N]C=CC1CC1", "enthalpy_of_homolysis_kcal_per_mol": 65.1}